## Geometry (computed, isolated molecules, Å, at the energy minimum)

21
C7H12N2
H -2.7094 -1.3269 1.3174
H 1.3300 -0.7056 -1.8399
H -0.5768 0.6151 -1.6905
H -0.1809 0.9411 1.3140
N -2.3140 -0.4473 1.0166
C 0.8733 2.1749 0.0147
H 2.7532 -1.1945 -0.9198
H -1.0828 -1.4360 -0.3253
H -1.5967 1.5536 -0.6191
C -0.9471 0.6771 -0.6668
H 0.8585 -0.8611 2.2284
C 1.4230 -1.0152 1.3194
H 2.4912 0.5077 -1.3264
C 1.9991 -0.4185 -1.0270
H -2.4951 -0.7322 -1.1050
C -1.7449 -0.5697 -0.3245
H -3.0695 0.2257 1.0166
H 2.1363 -1.8278 1.3002
C 0.2276 0.8891 0.3052
C 1.2455 -0.2321 0.2551
N 1.3797 3.1825 -0.2436

Structure: C=C(C)[C@@H](C#N)CCN

17
C7H5BrFNO2
H 3.3265 -2.2371 -1.6617
F -2.3712 2.9005 1.1275
C -2.2236 0.7911 0.1146
C -1.4393 -0.2918 -0.2586
O 2.5291 -2.4584 -1.1682
C -1.6197 1.8485 0.7705
O 2.3025 -0.2300 -1.4121
H 0.1578 2.7077 1.5855
C -0.2701 1.8594 1.0734
H -1.8788 -1.1317 -0.7771
Br 0.1958 -3.0729 0.3627
C -0.0821 -0.3047 0.0427
H -3.2798 0.8267 -0.1049
C 0.5031 0.7638 0.7140
C 1.8887 -1.2879 -1.0029
H 1.5599 0.7478 0.9313
N 0.7012 -1.4311 -0.3367

Structure: O=C(O)N(Br)c1ccc(F)cc1

28
C11H15NO
H -2.5259 2.1550 -2.1713
H 2.5602 2.1625 -0.4710
C 2.9376 0.6258 0.9740
H 4.0464 -0.6018 3.1196
H -3.6853 0.8244 -2.3701
H -2.0991 1.5106 0.0223
C -2.6253 1.1085 -2.4567
H 0.6036 -1.4897 2.2065
C -1.2184 -0.3071 0.7208
H -1.1777 -1.7140 -1.4278
H -3.1568 0.0846 -0.0236
N -1.7655 0.2883 -1.6223
H 3.8094 -2.0081 2.0902
C -1.8588 -1.1067 -2.0218
H 0.1586 1.6131 -0.6957
C -2.1391 0.4470 -0.2266
O -1.6815 -1.1579 1.4554
C 0.2336 0.0319 0.7586
H 2.7061 -1.7086 3.4284
C 2.4096 -0.4187 1.7375
H -1.5751 -1.1998 -3.0682
C 0.7790 1.0640 -0.0042
C 2.1324 1.3594 0.1123
H -2.3265 1.0041 -3.4983
C 3.2906 -1.2271 2.6474
H 3.9899 0.8659 1.0585
C 1.0541 -0.6991 1.6214
H -2.8761 -1.5065 -1.8954

Structure: Cc1cccc(C(=O)CN(C)C)c1

16
C6H7NOS
H -2.3759 -1.8176 -0.6865
N 0.9952 -2.0683 -0.7819
C -0.3026 -2.3995 -0.7898
C -1.3452 -1.4968 -0.6626
H 1.6626 1.3603 1.8672
H -0.0769 1.7323 1.9769
C 0.8666 2.0096 1.5146
H 2.3222 -0.4984 -0.6349
C -1.0342 -0.1502 -0.5074
C 0.3142 0.2225 -0.4823
S 0.7492 1.9211 -0.2909
C 1.2751 -0.7756 -0.6340
H -1.6077 1.6233 -0.3554
H 1.1025 3.0423 1.7611
O -2.0253 0.7476 -0.3831
H -0.5199 -3.4527 -0.9110

Structure: CSc1cnccc1O